**Computed conformers (isolated molecules, atoms numbered as in the SMILES, hydrogens last, machine-learned potential, ±0.4 kJ/mol)**

C1C[C@H]2SC[C@H]3COCN[C@@]32C1:

conformer: shape, energy above the lowest (kJ/mol)
1: C5 on C6 equatorial; C12 on C11 axial; C3 on C11 equatorial, 0.00
2: C5 on C6 equatorial; C12 on C11 axial; C3 on C11 equatorial, 18.40
3: differs in other angles, 22.80

C(#Cn1ncnn1)C1CCCC1:

1: differs in other angles, 0.00
2: differs in other angles, 0.20
3: differs in other angles, 0.23
4: differs in other angles, 1.26

Clc1ccc(-c2cc(C3CC3)no2)cc1:

1: C4-C5-C6-C7 180°; C7-C8-C9-C10 -35°, 0.00
2: C4-C5-C6-C7 0°; C7-C8-C9-C10 175°, 1.13

O/N=C/CCOc1ccc[nH]1:

1: H12-O1-N2-C3 180°; N2-C3-C4-C5 -118°; C3-C4-C5-O6 -63°; C4-C5-O6-C7 179°; C5-O6-C7-C8 -2°, 0.00
2: H12-O1-N2-C3 -179°; N2-C3-C4-C5 0°; C3-C4-C5-O6 -180°; C4-C5-O6-C7 -180°; C5-O6-C7-C8 0°, 0.28
3: H12-O1-N2-C3 180°; N2-C3-C4-C5 127°; C3-C4-C5-O6 -62°; C4-C5-O6-C7 179°; C5-O6-C7-C8 1°, 1.66
4: H12-O1-N2-C3 -179°; N2-C3-C4-C5 113°; C3-C4-C5-O6 175°; C4-C5-O6-C7 179°; C5-O6-C7-C8 -1°, 1.97
5: H12-O1-N2-C3 179°; N2-C3-C4-C5 -2°; C3-C4-C5-O6 -179°; C4-C5-O6-C7 -79°; C5-O6-C7-C8 -4°, 2.69